Distorted molecules: calculated positions (Å) and forces (eV/Å, ±0.009); atoms in the order of the SMILES, hydrogens last

**C=CS[C@H](C=C)P(C)C**

Energy above the relaxed shape: 1.700 eV

atom x y z Fx Fy Fz
C1 -1.947 -3.308 -0.432 -1.460 -2.648 -2.394
C2 -0.944 -2.479 -0.420 1.576 0.567 -1.554
S3 -0.552 -1.594 0.961 1.052 1.884 1.193
C4 0.245 -0.078 0.146 -0.384 -1.002 -0.432
C5 1.553 -0.498 -0.518 -1.282 0.288 3.609
C6 1.712 -0.286 -1.780 1.871 -0.447 -4.887
P7 0.463 1.226 1.428 -0.277 -2.678 2.425
C8 -1.230 1.767 1.658 0.817 -6.329 3.048
C9 1.039 2.513 0.501 2.281 3.901 -5.152
H10 -2.148 -3.960 -1.343 0.408 0.969 1.280
H11 -2.586 -3.503 0.390 -0.489 0.177 0.724
H12 -0.242 -2.381 -1.270 -0.613 -0.052 0.444
H13 -0.491 0.269 -0.611 0.449 -0.169 0.264
H14 2.302 -0.896 0.201 -0.396 0.247 -0.903
H15 2.701 -0.601 -2.317 -1.893 0.713 1.058
H16 0.903 0.080 -2.489 1.070 -0.366 1.261
H17 -1.703 2.006 0.833 -2.489 0.875 -4.161
H18 -1.739 0.891 2.273 0.625 1.783 -1.496
H19 -1.202 2.535 2.275 0.082 3.706 2.932
H20 0.422 2.756 -0.475 0.715 -0.436 1.763
H21 1.175 3.504 1.003 -0.319 -1.016 0.004
H22 2.071 2.317 0.022 -1.345 0.032 0.974

**C=CN[C@H](B(O)O)C(=O)O**

Energy above the relaxed shape: 0.322 eV

atom x y z Fx Fy Fz
C1 1.034 -1.635 -1.575 0.622 1.625 -2.118
C2 0.946 -0.309 -1.829 -0.160 -1.921 0.722
N3 0.407 0.620 -0.996 0.191 2.422 1.304
C4 0.221 0.270 0.427 -0.439 0.515 -0.706
B5 -1.195 -0.521 0.613 1.992 0.367 0.470
O6 -1.284 -1.327 1.692 -1.330 -0.425 -0.015
O7 -2.146 -0.395 -0.300 -0.142 1.356 -2.462
C8 0.247 1.563 1.227 -0.506 -1.218 -0.100
O9 0.353 2.665 0.769 0.244 0.398 -0.112
O10 0.072 1.312 2.538 0.302 0.108 -0.304
H11 0.762 -2.031 -0.664 -0.494 -1.014 1.678
H12 1.396 -2.250 -2.384 -0.023 -0.210 0.250
H13 1.222 0.063 -2.765 0.420 0.521 -1.264
H14 0.792 1.596 -1.096 -0.667 -1.541 0.121
H15 1.033 -0.356 0.802 0.097 -0.072 0.042
H16 -2.178 -1.722 1.683 0.728 0.085 0.273
H17 -1.798 0.172 -1.077 -0.717 -1.263 1.820
H18 0.196 2.167 2.954 -0.119 0.266 0.400